**Effects of one substituent, computed (gas phase, 298.15 K, ±2 kJ/mol)**

**Bond dissociation enthalpy**

substituent: molecule | product | bond dissociation enthalpy (kJ/mol)
carbamoyl: NCCC(=O)c1cccc(C(N)=O)c1 | [CH2]CN + NC(=O)c1cccc([C]=O)c1 | 360.7
hydroxy: NCCC(=O)c1cccc(O)c1 | [CH2]CN + O=[C]c1cccc(O)c1 | 361.1
bromo: NCCC(=O)c1cccc(Br)c1 | [CH2]CN + O=[C]c1cccc(Br)c1 | 361.5
fluoro: NCCC(=O)c1cccc(F)c1 | [CH2]CN + O=[C]c1cccc(F)c1 | 361.6
formyl: NCCC(=O)c1cccc(C=O)c1 | [CH2]CN + O=[C]c1cccc(C=O)c1 | 362.2

mercapto: CN(CC(=O)O)C(=O)CS | CN([CH]C(=O)O)C(=O)CS + [H] | 364.3
tert-butyl: CN(CC(=O)O)C(=O)CC(C)(C)C | CN([CH]C(=O)O)C(=O)CC(C)(C)C + [H] | 365.4
2-hydroxyethyl: CN(CC(=O)O)C(=O)CCCO | CN([CH]C(=O)O)C(=O)CCCO + [H] | 367.6
carbamoyl: CN(CC(=O)O)C(=O)CC(N)=O | CN([CH]C(=O)O)C(=O)CC(N)=O + [H] | 368.7
methylthio: CSCC(=O)N(C)CC(=O)O | CSCC(=O)N(C)[CH]C(=O)O + [H] | 377.1

**Deprotonation enthalpy**

substituent: molecule | product | deprotonation enthalpy (kJ/mol)
carboxymethyl: CC(=O)CC(CC=O)CC(=O)O | CC(=O)[CH-]C(CC=O)CC(=O)O | 1415.1
4-(trifluoromethyl)phenyl: CC(=O)CC(CC=O)c1ccc(C(F)(F)F)cc1 | CC(=O)[CH-]C(CC=O)c1ccc(C(F)(F)F)cc1 | 1466.3
dimethylphosphino: CC(=O)CC(CC=O)P(C)C | CC(=O)[CH-]C(CC=O)P(C)C | 1471.4
allyl: C=CCC(CC=O)CC(C)=O | C=CCC([CH-]C(C)=O)CC=O | 1490.8
H: CC(=O)CCCC=O | CC(=O)[CH-]CCC=O | 1501.8